Proton affinities, computed (gas phase, 298.15 K, from a machine-learned potential, ±2 kJ/mol):

CC(=O)NC=CC1CC1:

ion formed           atom  proton affinity (kJ/mol)
CC(=[OH+])NC=CC1CC1  O     896

NCCC=NCC(=O)O:

ion formed          atom  proton affinity (kJ/mol)
[NH3+]CCC=NCC(=O)O  N     984
NCCC=[NH+]CC(=O)O   N     973

CCOc1ncsc1F:

ion formed       atom  proton affinity (kJ/mol)
CCOc1[nH+]csc1F  N     894
CC[OH+]c1ncsc1F  O     774

CC(O)Br:

ion formed    atom  proton affinity (kJ/mol)
CC([OH2+])Br  O     734

CN(C)C(=O)CC(F)F:

ion formed            atom  proton affinity (kJ/mol)
CN(C)C(=[OH+])CC(F)F  O     897

NC1C=CNC=C1:

ion formed        atom  proton affinity (kJ/mol)
[NH3+]C1C=CNC=C1  N     965
NC1C=C[NH2+]C=C1  N     858

CCCCCCCN:

ion formed     atom  proton affinity (kJ/mol)
CCCCCCC[NH3+]  N     923

CC(=O)CC(N)CN:

ion formed          atom  proton affinity (kJ/mol)
CC(=O)CC([NH3+])CN  N     981
CC(=O)CC(N)C[NH3+]  N     979